**Conformers, computed (isolated molecules, atoms numbered as in the SMILES, hydrogens last, from a machine-learned potential, ±0.4 kJ/mol)**

**O=S(=O)(CCCC[C@@H]1CCCC[C@@H]2N[C@H]12)c1ccc(S)nc1**

conformer: shape | energy above the lowest (kJ/mol)
1: O1-S2-C4-C5 -48°; S2-C4-C5-C6 -171°; C4-C5-C6-C7 58°; C5-C6-C7-C8 50°; C6-C7-C8-C9 -178° | 0.00
2: O1-S2-C4-C5 66°; S2-C4-C5-C6 175°; C4-C5-C6-C7 64°; C5-C6-C7-C8 -180°; C6-C7-C8-C9 -69° | 5.65
3: O1-S2-C4-C5 -61°; S2-C4-C5-C6 63°; C4-C5-C6-C7 56°; C5-C6-C7-C8 172°; C6-C7-C8-C9 61° | 6.83
4: O1-S2-C4-C5 -51°; S2-C4-C5-C6 177°; C4-C5-C6-C7 178°; C5-C6-C7-C8 -180°; C6-C7-C8-C9 -169° | 8.69
5: O1-S2-C4-C5 46°; S2-C4-C5-C6 179°; C4-C5-C6-C7 -175°; C5-C6-C7-C8 -70°; C6-C7-C8-C9 -156° | 12.28

**O=S(=O)(CCCC[C@@H]1CCCC[C@H]2N[C@H]12)c1ccc(S)nc1**

1: O1-S2-C4-C5 -65°; S2-C4-C5-C6 -179°; C4-C5-C6-C7 57°; C5-C6-C7-C8 54°; C6-C7-C8-C9 -174° | 0.00
2: O1-S2-C4-C5 70°; S2-C4-C5-C6 175°; C4-C5-C6-C7 -67°; C5-C6-C7-C8 -61°; C6-C7-C8-C9 -132° | 1.67
3: O1-S2-C4-C5 59°; S2-C4-C5-C6 -64°; C4-C5-C6-C7 -55°; C5-C6-C7-C8 -170°; C6-C7-C8-C9 -168° | 2.74
4: O1-S2-C4-C5 -58°; S2-C4-C5-C6 -74°; C4-C5-C6-C7 -177°; C5-C6-C7-C8 -179°; C6-C7-C8-C9 -61° | 6.49

**COC(=O)CC(=O)/C=C\CF**

1: C1-O2-C3-O4 0°; O2-C3-C5-C6 -108°; C3-C5-C6-O7 122°; C5-C6-C8-C9 -174°; C8-C9-C10-F11 176° | 0.00
2: C1-O2-C3-O4 0°; O2-C3-C5-C6 -83°; C3-C5-C6-O7 126°; C5-C6-C8-C9 178°; C8-C9-C10-F11 -177° | 0.06
3: C1-O2-C3-O4 0°; O2-C3-C5-C6 -80°; C3-C5-C6-O7 130°; C5-C6-C8-C9 177°; C8-C9-C10-F11 -176° | 0.21
4: C1-O2-C3-O4 0°; O2-C3-C5-C6 -171°; C3-C5-C6-O7 116°; C5-C6-C8-C9 -174°; C8-C9-C10-F11 176° | 0.99
5: C1-O2-C3-O4 0°; O2-C3-C5-C6 -177°; C3-C5-C6-O7 117°; C5-C6-C8-C9 -175°; C8-C9-C10-F11 177° | 1.00

**O=C(c1nnon1)c1c(S)noc1S**

1: O1-C2-C3-N4 -39°; O1-C2-C8-C9 167°; C8-C9-S10-H15 -163°; O12-C13-S14-H16 -174° | 0.00
2: O1-C2-C3-N4 127°; O1-C2-C8-C9 169°; C8-C9-S10-H15 -163°; O12-C13-S14-H16 -175° | 3.65
3: O1-C2-C3-N4 -42°; O1-C2-C8-C9 165°; C8-C9-S10-H15 59°; O12-C13-S14-H16 -173° | 6.35
4: O1-C2-C3-N4 131°; O1-C2-C8-C9 -9°; C8-C9-S10-H15 11°; O12-C13-S14-H16 20° | 8.82
5: O1-C2-C3-N4 -118°; O1-C2-C8-C9 19°; C8-C9-S10-H15 -13°; O12-C13-S14-H16 -154° | 16.95